Calculated positions (Å), relaxed molecules. Atoms in the order of the SMILES, hydrogens last

NC(=O)[SiH2]OCc1ccc(F)cc1

N1: at (1.95, -1.10, -0.05)
C2: at (1.99, -1.01, 1.30)
O3: at (2.48, -1.89, 2.00)
Si4: at (1.34, 0.49, 2.26)
O5: at (0.73, 1.72, 1.36)
C6: at (-0.63, 1.78, 0.95)
C7: at (-0.90, 0.82, -0.17)
C8: at (-0.42, 1.09, -1.46)
C9: at (-0.60, 0.17, -2.49)
C10: at (-1.26, -1.01, -2.21)
F11: at (-1.43, -1.90, -3.20)
C12: at (-1.75, -1.31, -0.96)
C13: at (-1.56, -0.38, 0.06)
H14: at (2.27, -1.95, -0.49)
H15: at (1.44, -0.43, -0.60)
H16: at (2.49, 1.02, 3.01)
H17: at (0.29, -0.03, 3.16)
H18: at (-1.29, 1.57, 1.79)
H19: at (-0.81, 2.81, 0.63)
H20: at (0.09, 2.02, -1.65)
H21: at (-0.24, 0.36, -3.49)
H22: at (-2.26, -2.25, -0.79)
H23: at (-1.93, -0.60, 1.06)

C=CO[C@H](/C=C/c1ccc(C#N)cc1)C(C)C

C1: at (3.23, 1.15, -0.31)
C2: at (2.77, 1.99, 0.62)
O3: at (1.77, 1.80, 1.52)
C4: at (1.09, 0.55, 1.50)
C5: at (0.12, 0.52, 0.36)
C6: at (0.04, -0.48, -0.52)
C7: at (-0.90, -0.57, -1.64)
C8: at (-1.98, 0.30, -1.81)
C9: at (-2.83, 0.19, -2.89)
C10: at (-2.62, -0.83, -3.84)
C11: at (-3.50, -0.95, -4.96)
N12: at (-4.22, -1.05, -5.87)
C13: at (-1.56, -1.71, -3.68)
C14: at (-0.71, -1.59, -2.59)
C15: at (0.40, 0.42, 2.87)
C16: at (1.44, 0.45, 3.98)
C17: at (-0.43, -0.86, 2.94)
H18: at (2.81, 0.17, -0.49)
H19: at (4.05, 1.47, -0.92)
H20: at (3.20, 2.97, 0.76)
H21: at (1.81, -0.27, 1.40)
H22: at (-0.54, 1.38, 0.30)
H23: at (0.74, -1.30, -0.43)
H24: at (-2.16, 1.08, -1.08)
H25: at (-3.66, 0.87, -3.02)
H26: at (-1.40, -2.50, -4.41)
H27: at (0.11, -2.28, -2.47)
H28: at (-0.26, 1.29, 2.97)
H29: at (2.04, 1.36, 3.94)
H30: at (0.95, 0.40, 4.95)
H31: at (2.10, -0.41, 3.90)
H32: at (-1.24, -0.86, 2.22)
H33: at (-0.86, -0.96, 3.94)
H34: at (0.20, -1.73, 2.76)

N/C=C\C(F)(F)F

N1: at (1.27, 1.07, -0.57)
C2: at (0.68, 0.66, 0.60)
C3: at (-0.28, -0.26, 0.79)
C4: at (-1.00, -1.02, -0.26)
F5: at (-2.33, -0.87, -0.17)
F6: at (-0.65, -0.65, -1.51)
F7: at (-0.77, -2.34, -0.18)
H8: at (0.83, 0.84, -1.44)
H9: at (1.75, 1.95, -0.54)
H10: at (1.09, 1.12, 1.48)
H11: at (-0.59, -0.49, 1.80)

COC(=O)C/C=C/P(C)C

C1: at (-3.29, 0.96, -3.28)
O2: at (-2.71, 1.23, -2.00)
C3: at (-2.13, 0.16, -1.42)
O4: at (-2.09, -0.93, -1.92)
C5: at (-1.57, 0.52, -0.06)
C6: at (-0.54, -0.45, 0.41)
C7: at (0.66, -0.09, 0.88)
P8: at (1.87, -1.31, 1.46)
C9: at (3.34, -0.72, 0.52)
C10: at (2.28, -0.55, 3.09)
H11: at (-3.69, 1.91, -3.62)
H12: at (-4.08, 0.22, -3.18)
H13: at (-2.54, 0.58, -3.96)
H14: at (-1.19, 1.54, -0.09)
H15: at (-2.43, 0.52, 0.62)
H16: at (-0.80, -1.50, 0.35)
H17: at (0.92, 0.97, 0.92)
H18: at (3.21, -0.97, -0.53)
H19: at (4.23, -1.23, 0.89)
H20: at (3.48, 0.35, 0.62)
H21: at (2.52, 0.51, 2.99)
H22: at (3.13, -1.07, 3.52)
H23: at (1.43, -0.66, 3.77)

N#CCCC(=O)/C=C\S

N1: at (-1.36, 1.46, 3.94)
C2: at (-0.88, 0.78, 3.13)
C3: at (-0.28, -0.04, 2.09)
C4: at (-0.45, 0.60, 0.71)
C5: at (0.19, -0.24, -0.37)
O6: at (0.75, -1.29, -0.09)
C7: at (0.09, 0.30, -1.73)
C8: at (0.57, -0.29, -2.85)
S9: at (1.43, -1.77, -3.04)
H10: at (-0.74, -1.03, 2.10)
H11: at (0.77, -0.19, 2.31)
H12: at (0.00, 1.59, 0.69)
H13: at (-1.50, 0.73, 0.47)
H14: at (-0.42, 1.24, -1.84)
H15: at (0.42, 0.22, -3.79)
H16: at (1.42, -2.08, -1.73)

CCC[C@H](C#N)CN

C1: at (-2.35, -0.81, -1.77)
C2: at (-1.19, -1.06, -0.81)
C3: at (-0.44, 0.22, -0.49)
C4: at (0.75, 0.01, 0.45)
C5: at (0.31, -0.53, 1.74)
N6: at (-0.03, -0.91, 2.78)
C7: at (1.54, 1.31, 0.68)
N8: at (2.69, 1.23, 1.56)
H9: at (-3.07, -0.12, -1.33)
H10: at (-2.88, -1.73, -2.00)
H11: at (-2.00, -0.38, -2.71)
H12: at (-0.50, -1.79, -1.25)
H13: at (-1.57, -1.51, 0.11)
H14: at (-0.06, 0.66, -1.41)
H15: at (-1.12, 0.94, -0.04)
H16: at (1.43, -0.73, 0.01)
H17: at (1.87, 1.67, -0.29)
H18: at (0.85, 2.06, 1.08)
H19: at (2.41, 0.92, 2.48)
H20: at (3.36, 0.56, 1.21)

CC(=O)N[C@H]1[C@H]2C=CC=C[C@H]21

C1: at (0.41, -0.56, -2.92)
C2: at (0.13, 0.53, -1.92)
O3: at (-0.63, 1.46, -2.16)
N4: at (0.82, 0.45, -0.75)
C5: at (0.53, 1.34, 0.31)
C6: at (-0.75, 1.20, 1.10)
C7: at (-1.64, 0.08, 0.81)
C8: at (-1.24, -1.21, 0.92)
C9: at (0.04, -1.54, 1.52)
C10: at (0.87, -0.59, 1.98)
C11: at (0.63, 0.84, 1.72)
H12: at (0.84, -1.45, -2.46)
H13: at (1.11, -0.19, -3.66)
H14: at (-0.51, -0.82, -3.42)
H15: at (1.27, -0.42, -0.51)
H16: at (0.85, 2.36, 0.15)
H17: at (-1.21, 2.13, 1.40)
H18: at (-2.65, 0.31, 0.51)
H19: at (-1.92, -2.01, 0.66)
H20: at (0.26, -2.59, 1.71)
H21: at (1.73, -0.86, 2.57)
H22: at (1.05, 1.53, 2.43)

C=C[C@H](CO)OP(=O)(O)O

C1: at (-0.67, 2.29, -1.76)
C2: at (-1.02, 1.49, -0.76)
C3: at (-0.32, 0.20, -0.46)
C4: at (-1.24, -1.00, -0.66)
O5: at (-0.56, -2.23, -0.66)
O6: at (0.11, 0.29, 0.92)
P7: at (1.12, -0.70, 1.59)
O8: at (0.68, -2.07, 1.83)
O9: at (1.48, 0.05, 2.91)
O10: at (2.39, -0.61, 0.65)
H11: at (-1.22, 3.20, -1.97)
H12: at (0.18, 2.06, -2.39)
H13: at (-1.87, 1.73, -0.13)
H14: at (0.56, 0.09, -1.09)
H15: at (-1.71, -0.89, -1.64)
H16: at (-2.03, -0.97, 0.10)
H17: at (-0.28, -2.43, 0.24)
H18: at (1.62, 0.99, 2.80)
H19: at (2.78, -1.48, 0.50)